Molecules relaxed and distorted: computed positions (bohr); atoms in the order of the SMILES, hydrogens last

# Cc1ccc([C@@H]2O[C@H]2c2ccc(Cl)cc2)cc1

Relaxed:
atom x y z
C1 -1.587 -8.128 -6.182
C2 -1.561 -5.749 -4.635
C3 -0.492 -3.531 -5.574
C4 -0.427 -1.337 -4.135
C5 -1.442 -1.318 -1.706
C6 -1.339 0.985 -0.118
O7 -0.907 3.336 -1.375
C8 1.028 2.412 0.260
C9 1.518 3.866 2.601
C10 -0.262 5.575 3.523
C11 0.182 6.888 5.751
C12 2.424 6.480 7.054
Cl13 2.990 8.117 9.833
C14 4.226 4.799 6.161
C15 3.761 3.501 3.925
C16 -2.536 -3.516 -0.761
C17 -2.588 -5.705 -2.209
H18 0.027 -9.323 -5.717
H19 -3.293 -9.224 -5.829
H20 -1.496 -7.707 -8.193
H21 0.285 -3.514 -7.467
H22 0.370 0.382 -4.898
H23 -2.717 1.094 1.400
H24 2.684 1.699 -0.720
H25 -1.980 5.894 2.467
H26 -1.183 8.222 6.472
H27 5.964 4.524 7.196
H28 5.163 2.195 3.209
H29 -3.361 -3.514 1.113
H30 -3.454 -7.397 -1.451

0.0781 hartree higher:
atom x y z
C1 -1.640 -8.107 -6.082
C2 -1.418 -5.745 -4.497
C3 -0.541 -3.620 -5.474
C4 -0.341 -1.298 -4.140
C5 -1.462 -1.302 -1.668
C6 -1.312 0.782 -0.115
O7 -0.863 3.351 -1.332
C8 1.060 2.417 0.276
C9 1.610 3.786 2.648
C10 -0.187 5.708 3.480
C11 0.173 6.880 5.679
C12 2.489 6.474 7.153
Cl13 3.038 8.090 9.832
C14 4.168 4.761 6.225
C15 3.789 3.534 3.932
C16 -2.441 -3.556 -0.758
C17 -2.544 -5.849 -2.251
H18 0.161 -9.350 -5.638
H19 -3.334 -9.171 -5.868
H20 -1.290 -7.706 -8.281
H21 0.191 -3.611 -7.391
H22 0.408 0.571 -4.840
H23 -2.673 0.970 1.607
H24 2.583 1.708 -0.740
H25 -1.939 5.949 2.535
H26 -1.164 8.226 6.511
H27 5.950 4.407 7.182
H28 5.159 2.128 3.199
H29 -3.529 -3.577 1.194
H30 -3.592 -7.206 -1.395

# O=C1N[C@@H](Oc2ccccc2)[C@@H]1S

0.0520 hartree higher:
atom x y z
O1 -2.512 -1.844 7.989
C2 -1.796 -1.835 5.847
N3 -2.240 -3.392 3.817
C4 -0.632 -2.080 2.063
O5 -2.082 -1.057 0.092
C6 -0.792 0.215 -1.761
C7 1.756 0.842 -1.603
C8 2.872 2.160 -3.597
C9 1.476 2.852 -5.701
C10 -1.078 2.219 -5.825
C11 -2.214 0.903 -3.867
C12 0.047 -0.231 4.252
S13 3.195 0.689 5.096
H14 -3.444 -4.842 3.567
H15 0.938 -3.184 1.310
H16 2.878 0.347 0.029
H17 4.852 2.647 -3.473
H18 2.358 3.878 -7.231
H19 -2.189 2.752 -7.452
H20 -4.190 0.393 -3.929
H21 -0.624 1.678 3.881
H22 3.380 -2.390 6.238

Relaxed:
atom x y z
O1 -2.512 -1.844 7.989
C2 -1.796 -1.835 5.847
N3 -2.240 -3.392 3.817
C4 -0.632 -2.080 2.063
O5 -2.082 -1.057 0.092
C6 -0.792 0.215 -1.761
C7 1.756 0.842 -1.603
C8 2.872 2.160 -3.597
C9 1.476 2.852 -5.701
C10 -1.078 2.219 -5.825
C11 -2.214 0.903 -3.867
C12 0.047 -0.231 4.252
S13 3.238 -0.022 5.358
H14 -3.444 -4.842 3.567
H15 0.938 -3.184 1.310
H16 2.878 0.347 0.029
H17 4.852 2.647 -3.473
H18 2.358 3.878 -7.231
H19 -2.189 2.752 -7.452
H20 -4.190 0.393 -3.929
H21 -0.624 1.678 3.881
H22 3.380 -2.390 6.238

# CC(=O)N/C=C/C=C/C=C\Cc1ccccc1

0.1037 hartree higher:
atom x y z
C1 -2.417 -0.446 13.348
C2 -1.964 -2.250 11.099
O3 -1.144 -4.430 11.323
N4 -2.005 -0.941 8.795
C5 -1.811 -2.349 6.567
C6 -1.739 -1.164 4.212
C7 -1.396 -2.663 1.946
C8 -1.610 -1.512 -0.510
C9 -0.950 -2.933 -2.616
C10 -0.893 -1.984 -5.107
C11 -1.291 0.497 -5.747
C12 0.888 1.916 -6.732
C13 3.140 1.963 -5.305
C14 5.321 3.029 -6.161
C15 5.493 3.856 -8.686
C16 3.491 3.895 -10.078
C17 1.228 2.751 -9.252
H18 -3.479 -1.530 14.688
H19 -0.558 -0.062 14.195
H20 -3.463 1.216 12.872
H21 -2.793 0.836 8.898
H22 -1.214 -4.325 6.787
H23 -2.298 0.763 4.116
H24 -0.937 -4.634 2.090
H25 -1.837 0.235 -0.497
H26 -0.683 -4.964 -2.376
H27 -0.463 -3.462 -6.519
H28 -2.037 1.713 -4.225
H29 -2.821 0.736 -7.308
H30 3.048 1.110 -3.262
H31 7.109 3.040 -4.760
H32 7.130 4.646 -9.150
H33 3.451 4.649 -12.011
H34 -0.582 2.668 -10.434

Relaxed:
atom x y z
C1 -2.407 -0.507 13.363
C2 -1.903 -2.187 11.119
O3 -1.301 -4.389 11.332
N4 -2.145 -1.038 8.803
C5 -1.707 -2.309 6.548
C6 -1.865 -1.222 4.260
C7 -1.413 -2.600 1.953
C8 -1.491 -1.559 -0.372
C9 -1.021 -2.988 -2.656
C10 -0.977 -2.081 -5.028
C11 -1.363 0.615 -5.810
C12 1.049 1.788 -6.794
C13 3.186 1.910 -5.251
C14 5.411 2.990 -6.130
C15 5.539 3.951 -8.575
C16 3.424 3.830 -10.126
C17 1.196 2.756 -9.235
H18 -3.585 -1.530 14.693
H19 -0.616 -0.098 14.288
H20 -3.316 1.264 12.854
H21 -2.643 0.792 8.741
H22 -1.221 -4.275 6.807
H23 -2.345 0.766 4.103
H24 -0.983 -4.599 2.134
H25 -1.906 0.441 -0.532
H26 -0.657 -4.988 -2.391
H27 -0.549 -3.388 -6.548
H28 -2.079 1.734 -4.236
H29 -2.792 0.699 -7.296
H30 3.102 1.133 -3.360
H31 7.048 3.074 -4.910
H32 7.273 4.783 -9.263
H33 3.510 4.566 -12.030
H34 -0.448 2.669 -10.450